Conformers of C=C(C)C/C(=N/CS(C)(=O)=O)OC (computed, gas phase, atoms numbered as in the SMILES, hydrogens last, ±0.4 kJ/mol)

| conformer | shape | energy above the lowest (kJ/mol) |
| --- | --- | --- |
| 1 | C1-C2-C4-C5 9°; C2-C4-C5-N6 -102°; C5-N6-C7-S8 -99°; N6-C7-S8-C9 -59°; C4-C5-O12-C13 5° | 0.00 |
| 2 | C1-C2-C4-C5 -130°; C2-C4-C5-N6 -102°; C5-N6-C7-S8 -99°; N6-C7-S8-C9 -59°; C4-C5-O12-C13 8° | 1.12 |
| 3 | C1-C2-C4-C5 -8°; C2-C4-C5-N6 107°; C5-N6-C7-S8 -93°; N6-C7-S8-C9 -61°; C4-C5-O12-C13 -20° | 4.07 |